A distorted molecule, calculated positions (Å) and forces (meV/Å, ±9). Atoms in the order of the SMILES, hydrogens last

N#C[C@@H]1C[C@@H]1c1ccc([N+](=O)[O-])cc1:

Energy above the relaxed shape: 6268 meV

{"atoms": ["N", "C", "C", "C", "C", "C", "C", "C", "C", "N", "O", "O", "C", "C", "H", "H", "H", "H", "H", "H", "H", "H"],
 "positions": [[1.707, -2.207, 1.905], [2.378, -1.357, 1.107], [2.776, -0.216, 0.533], [2.447, 1.116, 0.841], [1.883, 0.545, -0.294], [0.29, 0.359, -0.246], [-0.046, -0.873, -0.914], [-1.382, -1.122, -1.003], [-2.402, -0.296, -0.485], [-3.672, -0.75, -0.407], [-4.16, -1.571, -1.065], [-4.433, 0.234, -0.164], [-2.059, 0.918, 0.046], [-0.632, 1.169, 0.259], [3.532, -0.461, -0.045], [3.263, 1.898, 0.869], [1.876, 1.324, 1.675], [2.178, 1.019, -1.229], [0.648, -1.567, -1.274], [-1.784, -2.148, -1.49], [-2.548, 1.458, 0.608], [-0.151, 2.207, 0.636]],
 "forces": [[5758.0, 6710.0, -6801.0], [-8018.0, -10220.0, 9895.0], [271.0, -799.0, -816.0], [3433.0, 5225.0, 3117.0], [-6202.0, 2436.0, -3096.0], [4540.0, -3658.0, -2242.0], [-1894.0, 2347.0, 1225.0], [-2140.0, -3837.0, -1526.0], [5637.0, 68.0, 530.0], [-4751.0, 6562.0, -1200.0], [-271.0, -6592.0, -2144.0], [-289.0, 264.0, 2424.0], [7754.0, -4488.0, -2658.0], [-707.0, 3655.0, -102.0], [4575.0, -239.0, -2260.0], [-794.0, -1087.0, -723.0], [-1468.0, -175.0, 1550.0], [247.0, -901.0, -72.0], [1012.0, -626.0, -425.0], [1076.0, 2487.0, 1182.0], [-5880.0, 5234.0, 4595.0], [-1887.0, -2367.0, -451.0]]}

Bond to hydrogen, length, relaxed length, force on H away from its neighbour:
C3–H15 0.983 1.079 4909
C4–H16 1.131 1.078 -1343
C4–H17 1.032 1.079 2030
C5–H18 1.089 1.082 -263
C7–H19 1.045 1.081 1234
C8–H20 1.205 1.079 -2955
C13–H21 0.920 1.079 9004
C14–H22 1.205 1.081 -2934